Electron affinities of radicals, calculated (gas phase, 298.15 K, ±0.5 kcal/mol)

{"radical": "[O]CCc1cccc(CF)c1", "anion": "[O-]CCc1cccc(CF)c1", "electron_affinity_kcal_per_mol": 51.1}